# Calculated tautomeric equilibria (isolated molecules, 298.15 K, ±0.4 to 0.9 kcal/mol)

tautomer A,tautomer B,ΔH (A to B) (kcal/mol),ΔG (A to B) (kcal/mol)
CC(=O)CC(=O)OCN(C)C,CC(O)=CC(=O)OCN(C)C,-2.4,-1.2
CC(=O)CC(=O)OCN(C)C,C=C(O)CC(=O)OCN(C)C,10.1,10.9
CC(=O)CC(=O)OCN(C)C,C=C(O)C=C(O)OCN(C)C,30.5,31.1
CC(=O)c1cccc(N(C)C)n1,C=C(O)c1cccc(N(C)C)n1,8.4,9.1
NC1CCC(=O)C(C2CC2)C1,NC1CCC(O)=C(C2CC2)C1,7.4,7.4
NC1CCC(=O)C(C2CC2)C1,NC1CC=C(O)C(C2CC2)C1,9.7,9.9
CN1CCC([N+](=O)[O-])CC1=O,CN1CCC(=[N+]([O-])O)C=C1O,25.8,25.8
CN1CCC([N+](=O)[O-])CC1=O,CN1CCC([N+](=O)[O-])C=C1O,20.1,20.3
CN1CCC([N+](=O)[O-])CC1=O,CN1CCC(=[N+]([O-])O)CC1=O,11.6,11.0
CC(=O)CCN(C)C=O,C=C(O)CCN(C)C=O,12.3,12.7
CC(=O)CCN(C)C=O,CC(O)=CCN(C)C=O,6.1,7.3
C#CC1CC(=O)N(C)C1,C#CC1C=C(O)N(C)C1,27.9,28.2
O=C(OCOc1ccccc1)c1nnsc1C(=O)CB(O)O,O=C(OCOc1ccccc1)c1nnsc1C(O)=CB(O)O,3.8,3.2
CC(C)CC=CC(=O)Cc1ccccc1,CC(C)C=CCC(=O)Cc1ccccc1,2.5,2.6
CC(C)CC=CC(=O)Cc1ccccc1,CC(C)C=CCC(O)=Cc1ccccc1,9.6,9.7
CC(C)CC=CC(=O)Cc1ccccc1,CC(C)C=CC=C(O)Cc1ccccc1,8.6,8.6
CC(C)CC=CC(=O)Cc1ccccc1,CC(C)CC=CC(O)=Cc1ccccc1,7.2,7.2